Computed enthalpies of homolysis (isolated molecules, 298.15 K, from a machine-learned potential, ±1.8 kJ/mol)

N#CC(O)Cl:

bond: radicals formed; enthalpy of homolysis (kJ/mol)
- O-H: N#CC([O])Cl + hydrogen atom, [H]; 463
- C-C: [C]#N + O[CH]Cl; 451
- C-H: N#C[C](O)Cl + hydrogen atom, [H]; 371
- C-O: N#C[CH]Cl + hydroxyl radical, [OH]; 355
- C-Cl: N#C[CH]O + chlorine atom, [Cl]; 288

O=Cc1cnccn1:

- C-H: O=Cc1[c]nccn1 + hydrogen atom, [H]; 457
- C-H: O=Cc1cnc[c]n1 + hydrogen atom, [H]; 453
- C-H: O=Cc1cn[c]cn1 + hydrogen atom, [H]; 452
- C-H: O=[C]c1cnccn1 + hydrogen atom, [H]; 390
- C-C: formyl radical, [CH]=O + [c]1cnccn1; 388